Vibrations (calculated, gas phase, harmonic)

**C[C@@H](F)c1ccccc1, C8H9F**

Vibrational wavenumbers, cm⁻¹: 27, 134, 207, 257, 303, 376, 407, 466, 533, 611, 626, 711, 764, 781, 861, 916, 930, 990, 1008, 1017, 1037, 1051, 1094, 1124, 1139, 1174, 1198, 1243, 1323, 1353, 1364, 1386, 1412, 1485, 1491, 1503, 1536, 1635, 1658, 3049, 3056, 3135, 3139, 3167, 3185, 3196, 3208, 3217
Zero-point energy: 93.6 kcal/mol
Entropy at 298.15 K (vibrations below 60 cm^-1 counted as 60): 368.0 J/(mol K)
Rotational constants (GHz): 3.490, 1.141, 0.944

**OB(O)CN1[C@@H]2OCN[C@@]2(B(O)O)C[C@H]2CCC[C@]21[C@@H](O)Br, C11H21B2BrN2O6**

Vibrational wavenumbers, cm⁻¹: 28, 46, 49, 66, 69, 91, 92, 123, 124, 134, 163, 195, 203, 236, 245, 252, 266, 281, 296, 306, 331, 357, 370, 392, 414, 434, 460, 482, 512, 517, 536, 566, 606, 615, 629, 652, 674, 684, 707, 719, 735, 748, 769, 799, 817, 848, 868, 884, 897, 914, 930, 962, 980, 994, 1002, 1019, 1028, 1042, 1045, 1045, 1073, 1083, 1089, 1101, 1111, 1127, 1142, 1148, 1160, 1174, 1198, 1201, 1225, 1241, 1254, 1259, 1270, 1274, 1277, 1291, 1299, 1316, 1327, 1338, 1344, 1359, 1365, 1383, 1392, 1412, 1418, 1432, 1437, 1446, 1456, 1461, 1480, 1494, 1504, 1512, 1528, 1549, 2903, 2967, 3024, 3039, 3044, 3057, 3067, 3076, 3083, 3094, 3099, 3107, 3117, 3148, 3151, 3541, 3597, 3744, 3823, 3852, 3852
Zero-point energy: 222.4 kcal/mol
Entropy at 298.15 K (vibrations below 60 cm^-1 counted as 60): 633.0 J/(mol K)
Rotational constants (GHz): 0.289, 0.237, 0.195

**OB(O)CN1[C@@H]2OCN[C@]2(B(O)O)C[C@@H]2CCC[C@@]21[C@@H](O)Br, C11H21B2BrN2O6**

Vibrational wavenumbers, cm⁻¹: 35, 56, 62, 66, 71, 87, 103, 123, 134, 157, 161, 174, 194, 207, 233, 248, 280, 301, 306, 315, 341, 362, 381, 393, 416, 427, 458, 473, 490, 507, 528, 543, 566, 592, 615, 629, 643, 659, 712, 723, 730, 743, 784, 819, 833, 845, 872, 878, 904, 915, 922, 945, 951, 962, 982, 1015, 1017, 1040, 1047, 1051, 1069, 1073, 1084, 1098, 1109, 1135, 1142, 1146, 1156, 1170, 1188, 1204, 1216, 1227, 1254, 1262, 1268, 1274, 1277, 1294, 1304, 1308, 1320, 1333, 1346, 1356, 1374, 1385, 1394, 1399, 1404, 1417, 1438, 1450, 1456, 1470, 1474, 1491, 1501, 1502, 1524, 1536, 2984, 3017, 3043, 3049, 3052, 3056, 3059, 3071, 3073, 3086, 3087, 3097, 3113, 3127, 3133, 3501, 3738, 3799, 3822, 3846, 3900
Zero-point energy: 222.3 kcal/mol
Entropy at 298.15 K (vibrations below 60 cm^-1 counted as 60): 634.7 J/(mol K)
Rotational constants (GHz): 0.323, 0.194, 0.153